Relaxed molecules: calculated positions (Å); atoms in the order of the SMILES, hydrogens last

# C=C[C@@H](N/C=C\CF)[N+](=O)[O-]

Double bonds: C1=C2, C5=C6, N9=O10

C3 [C@@H]: H15, N4, N9 clockwise seen from C2
C5=C6 Z: N4 and C7 on the same side

atom x y z
C1 2.792 0.203 0.687
C2 1.823 0.907 1.264
C3 0.463 1.089 0.660
N4 0.184 0.230 -0.410
C5 -0.945 0.471 -1.187
C6 -1.733 -0.485 -1.690
C7 -1.546 -1.922 -1.340
F8 -0.250 -2.354 -1.672
N9 -0.543 0.898 1.837
O10 -0.640 1.834 2.612
O11 -1.137 -0.160 1.912
H12 3.756 0.109 1.163
H13 2.651 -0.279 -0.270
H14 1.977 1.406 2.211
H15 0.287 2.128 0.382
H16 0.391 -0.743 -0.242
H17 -1.117 1.517 -1.410
H18 -2.523 -0.205 -2.367
H19 -1.649 -2.083 -0.267
H20 -2.243 -2.563 -1.873

# CC(C)(C)/C=C/CC#N

Double bond: C5=C6
Triple bond: C8#N9

C5=C6 E: C2 and C7 on opposite sides

atom x y z
C1 2.112 -0.125 -0.274
C2 0.797 0.601 0.024
C3 0.672 1.810 -0.907
C4 0.797 1.074 1.473
C5 -0.336 -0.342 -0.279
C6 -1.277 -0.754 0.569
C7 -2.395 -1.701 0.222
C8 -2.361 -2.158 -1.166
N9 -2.318 -2.510 -2.266
H10 2.141 -0.470 -1.308
H11 2.958 0.546 -0.116
H12 2.234 -0.990 0.377
H13 0.676 1.498 -1.952
H14 1.510 2.493 -0.753
H15 -0.253 2.353 -0.718
H16 0.899 0.238 2.164
H17 -0.120 1.612 1.715
H18 1.635 1.751 1.638
H19 -0.363 -0.708 -1.302
H20 -1.284 -0.412 1.596
H21 -2.361 -2.580 0.868
H22 -3.362 -1.226 0.397

# OC/C=C\OC[SiH3]

Double bond: C3=C4

C3=C4 Z: C2 and O5 on the same side

atom x y z
O1 -2.539 -1.908 1.576
C2 -1.824 -1.682 0.364
C3 -2.008 -0.289 -0.139
C4 -1.012 0.562 -0.388
O5 0.298 0.219 -0.238
C6 1.217 1.289 -0.459
Si7 2.958 0.606 -0.244
H8 -2.232 -1.261 2.214
H9 -0.763 -1.901 0.489
H10 -2.235 -2.401 -0.343
H11 -3.017 0.065 -0.297
H12 -1.189 1.571 -0.742
H13 1.087 1.696 -1.467
H14 1.031 2.102 0.251
H15 3.189 -0.475 -1.218
H16 3.911 1.707 -0.485
H17 3.128 0.095 1.126